Bond dissociation enthalpy by substituent, computed (isolated molecules, 298.15 K, ±2 kJ/mol)

{"substituent": "tert-butyl", "molecule": "CC(=O)c1cccc(C(C)(C)C)c1", "product": "CC(=O)c1[c]c(C(C)(C)C)ccc1 + [H]", "bond_dissociation_enthalpy_kj_per_mol": 462.7}
{"substituent": "aminomethyl", "molecule": "CC(=O)c1cccc(CN)c1", "product": "CC(=O)c1[c]c(CN)ccc1 + [H]", "bond_dissociation_enthalpy_kj_per_mol": 468.3}
{"substituent": "mercapto", "molecule": "CC(=O)c1cccc(S)c1", "product": "CC(=O)c1[c]c(S)ccc1 + [H]", "bond_dissociation_enthalpy_kj_per_mol": 469.9}
{"substituent": "hydroxymethyl", "molecule": "CC(=O)c1cccc(CO)c1", "product": "CC(=O)c1[c]c(CO)ccc1 + [H]", "bond_dissociation_enthalpy_kj_per_mol": 470.1}
{"substituent": "methoxy", "molecule": "COc1cccc(C(C)=O)c1", "product": "COc1[c]c(C(C)=O)ccc1 + [H]", "bond_dissociation_enthalpy_kj_per_mol": 471.4}

{"substituent": "trifluoromethoxy", "molecule": "CS(=O)(=O)c1ccc(OC(F)(F)F)[nH]1", "product": "CS(=O)(=O)C1=CC=C(OC(F)(F)F)[N]1 + [H]", "bond_dissociation_enthalpy_kj_per_mol": 375.8}
{"substituent": "phenyl", "molecule": "CS(=O)(=O)c1ccc(-c2ccccc2)[nH]1", "product": "CS(=O)(=O)C1=CC=C(c2ccccc2)[N]1 + [H]", "bond_dissociation_enthalpy_kj_per_mol": 379.5}
{"substituent": "ethyl", "molecule": "CCc1ccc(S(C)(=O)=O)[nH]1", "product": "CCC1=CC=C(S(C)(=O)=O)[N]1 + [H]", "bond_dissociation_enthalpy_kj_per_mol": 397.6}
{"substituent": "H", "molecule": "CS(=O)(=O)c1ccc[nH]1", "product": "CS(=O)(=O)C1=CC=C[N]1 + [H]", "bond_dissociation_enthalpy_kj_per_mol": 411.0}
{"substituent": "carboxy", "molecule": "CS(=O)(=O)c1ccc(C(=O)O)[nH]1", "product": "CS(=O)(=O)C1=CC=C(C(=O)O)[N]1 + [H]", "bond_dissociation_enthalpy_kj_per_mol": 427.4}

{"substituent": "propynyl", "molecule": "CC#CC(N)CSC", "product": "CC#C[CH]CSC + [NH2]", "bond_dissociation_enthalpy_kj_per_mol": 312.7}
{"substituent": "H", "molecule": "CSCCN", "product": "[CH2]CSC + [NH2]", "bond_dissociation_enthalpy_kj_per_mol": 357.7}
{"substituent": "allyl", "molecule": "C=CCC(N)CSC", "product": "C=CC[CH]CSC + [NH2]", "bond_dissociation_enthalpy_kj_per_mol": 359.5}
{"substituent": "hydroxymethyl", "molecule": "CSCC(N)CO", "product": "CSC[CH]CO + [NH2]", "bond_dissociation_enthalpy_kj_per_mol": 362.3}
{"substituent": "cyanomethyl", "molecule": "CSCC(N)CC#N", "product": "CSC[CH]CC#N + [NH2]", "bond_dissociation_enthalpy_kj_per_mol": 365.6}